# Conformers (calculated, isolated molecules, atoms numbered as in the SMILES, hydrogens last, ±0.004 eV)

## C=C[C@H]1CNc2nc(OCC)ccc21

conformer: shape | energy above the lowest (eV)
- 1: C1-C2-C3-C4 122°; N7-C8-O9-C10 -1°; C8-O9-C10-C11 180° | 0.000
- 2: C1-C2-C3-C4 122°; N7-C8-O9-C10 1°; C8-O9-C10-C11 81° | 0.019
- 3: C1-C2-C3-C4 126°; N7-C8-O9-C10 0°; C8-O9-C10-C11 -179° | 0.028
- 4: C1-C2-C3-C4 126°; N7-C8-O9-C10 2°; C8-O9-C10-C11 81° | 0.044
- 5: C1-C2-C3-C4 126°; N7-C8-O9-C10 -1°; C8-O9-C10-C11 -81° | 0.047

## C=C[C@H]1CO[C@](Cl)(NS(=O)(=O)c2[nH]nnc2C(=O)O)N1

- 1: C1-C2-C3-C4 -106°; O5-C6-N8-S9 -48°; C6-N8-S9-O10 -41°; N8-S9-C12-N13 -127°; N15-C16-C17-O18 169°; hydrogen bond N8-H···O18 2.09 Å | 0.000
- 2: C1-C2-C3-C4 132°; O5-C6-N8-S9 -148°; C6-N8-S9-O10 -46°; N8-S9-C12-N13 -126°; N15-C16-C17-O18 167°; hydrogen bond N8-H···O18 2.17 Å | 0.064
- 3: C1-C2-C3-C4 -128°; O5-C6-N8-S9 41°; C6-N8-S9-O10 46°; N8-S9-C12-N13 133°; N15-C16-C17-O18 -172°; hydrogen bond N8-H···O18 2.19 Å; hydrogen bond O19-H···N15 2.14 Å | 0.079
- 4: C1-C2-C3-C4 20°; O5-C6-N8-S9 178°; C6-N8-S9-O10 168°; N8-S9-C12-N13 126°; N15-C16-C17-O18 -167°; hydrogen bond N8-H···O18 2.09 Å; hydrogen bond N20-H···O11 2.13 Å | 0.116
- 5: C1-C2-C3-C4 120°; O5-C6-N8-S9 13°; C6-N8-S9-O10 174°; N8-S9-C12-N13 -121°; N15-C16-C17-O18 169° | 0.155

## C=C[C@H]1CO[C@@](Cl)(NS(=O)(=O)c2[nH]nnc2C(=O)O)N1

- 1: C1-C2-C3-C4 119°; O5-C6-N8-S9 -43°; C6-N8-S9-O10 -45°; N8-S9-C12-N13 -124°; N15-C16-C17-O18 164°; hydrogen bond N8-H···O18 2.09 Å | 0.000
- 2: C1-C2-C3-C4 -113°; O5-C6-N8-S9 81°; C6-N8-S9-O10 -163°; N8-S9-C12-N13 117°; N15-C16-C17-O18 5° | 0.053
- 3: C1-C2-C3-C4 123°; O5-C6-N8-S9 78°; C6-N8-S9-O10 -40°; N8-S9-C12-N13 -122°; N15-C16-C17-O18 -13° | 0.061
- 4: C1-C2-C3-C4 11°; O5-C6-N8-S9 -176°; C6-N8-S9-O10 -172°; N8-S9-C12-N13 -125°; N15-C16-C17-O18 166°; hydrogen bond N8-H···O18 2.10 Å | 0.115
- 5: C1-C2-C3-C4 121°; O5-C6-N8-S9 -40°; C6-N8-S9-O10 -47°; N8-S9-C12-N13 -120°; N15-C16-C17-O18 -13° | 0.125

## C=C[C@H]1CO[C@](F)(Cl)C[C@H]1/C=C\c1ncns1

- 1: C1-C2-C3-C4 131°; C9-C10-C11-C12 -149°; C11-C12-C13-N14 -13°; C2 on C3 axial; F7 on C6 equatorial; Cl8 on C6 axial; C11 on C10 equatorial | 0.000
- 2: C1-C2-C3-C4 -11°; C9-C10-C11-C12 -149°; C11-C12-C13-N14 -15°; C2 on C3 axial; F7 on C6 equatorial; Cl8 on C6 axial; C11 on C10 equatorial | 0.009
- 3: C1-C2-C3-C4 127°; C9-C10-C11-C12 -88°; C11-C12-C13-N14 12°; C2 on C3 axial; F7 on C6 equatorial; Cl8 on C6 axial; C11 on C10 equatorial | 0.020
- 4: C1-C2-C3-C4 -137°; C9-C10-C11-C12 -83°; C11-C12-C13-N14 11°; C2 on C3 equatorial; F7 on C6 axial; Cl8 on C6 equatorial; C11 on C10 axial | 0.119